**Conformers of Cc1cc(C(F)(F)F)c2c(c1OC(=O)N(N)c1nnsn1)SCS2 (calculated, isolated molecules, atoms numbered as in the SMILES, hydrogens last, from a machine-learned potential, ±0.4 kJ/mol)**

| conformer | shape | ΔE (kJ/mol) |
| --- | --- | --- |
| 1 | C3-C4-C5-F6 -11°; C10-C11-O12-C13 105°; C11-O12-C13-O14 -9°; O12-C13-N15-N16 172°; C13-N15-N16-H29 -67° | 0.0 |
| 2 | C3-C4-C5-F6 -108°; C10-C11-O12-C13 109°; C11-O12-C13-O14 -10°; O12-C13-N15-N16 172°; C13-N15-N16-H29 -68° | 1.6 |
| 3 | C3-C4-C5-F6 -12°; C10-C11-O12-C13 -108°; C11-O12-C13-O14 2°; O12-C13-N15-N16 10°; C13-N15-N16-H29 -119° | 11.2 |
| 4 | C3-C4-C5-F6 -108°; C10-C11-O12-C13 103°; C11-O12-C13-O14 0°; O12-C13-N15-N16 -6°; C13-N15-N16-H29 118° | 11.5 |
| 5 | C3-C4-C5-F6 109°; C10-C11-O12-C13 97°; C11-O12-C13-O14 5°; O12-C13-N15-N16 -3°; C13-N15-N16-H29 -126° | 13.4 |